Computed bond dissociation enthalpies (gas phase, 298.15 K, from a machine-learned potential, ±0.02 eV):

**C=CC1CCN(O)C1**

bond	radicals formed	bond dissociation enthalpy (eV)
N-O	C=CC1CC[N]C1 + hydroxyl radical, [OH]	2.576
O-H	C=CC1CCN([O])C1 + hydrogen atom, [H]	3.156
C-H	C=C[C]1CCN(O)C1 + hydrogen atom, [H]	3.573
C-H	C=CC1[CH]N(O)CC1 + hydrogen atom, [H]	4.033
C-H	C=CC1C[CH]N(O)C1 + hydrogen atom, [H]	4.035
C-H	C=CC1[CH]CN(O)C1 + hydrogen atom, [H]	4.254
C-C	vinyl radical, [CH]=C + ON1C[CH]CC1	4.271
C-H	C=[C]C1CCN(O)C1 + hydrogen atom, [H]	4.681
C-H	[CH]=CC1CCN(O)C1 + hydrogen atom, [H]	4.829

**CS(=O)N1C=CCC1**

bond	radicals formed	bond dissociation enthalpy (eV)
N-S	C[S]=O + C1=C[N]CC1	1.592
C-S	methyl radical, [CH3] + O=[S]N1C=CCC1	2.425
C-H	CS(=O)N1C=C[CH]C1 + hydrogen atom, [H]	3.575
C-H	CS(=O)N1[CH]CC=C1 + hydrogen atom, [H]	4.122
C-H	[CH2]S(=O)N1C=CCC1 + hydrogen atom, [H]	4.418
C-H	CS(=O)N1[C]=CCC1 + hydrogen atom, [H]	5.046
C-H	CS(=O)N1C=[C]CC1 + hydrogen atom, [H]	5.241